Distorted molecules, calculated positions (bohr), relaxed positions (bohr), forces (hartree/bohr, ±0.00018) and work on the way back, half of force times distance (hartree). Atoms in the order of the SMILES, hydrogens last

Nc1ccc(CNC(=O)COC(F)(F)F)cc1

atom x y z x0 y0 z0 Fx Fy Fz work
N1 -3.682 8.057 2.147 -3.682 8.057 2.147 -0.0007 -0.0004 0.0003 0.0000
C2 -2.863 6.018 0.688 -2.863 6.018 0.688 0.0022 -0.0009 -0.0018 0.0000
C3 -0.687 6.205 -0.788 -0.687 6.205 -0.788 -0.0003 -0.0001 0.0003 0.0000
C4 0.178 4.126 -2.140 0.178 4.126 -2.140 -0.0007 0.0001 0.0004 0.0000
C5 -1.092 1.825 -2.060 -1.092 1.825 -2.060 -0.0004 -0.0008 -0.0001 0.0000
C6 -0.127 -0.447 -3.472 -0.127 -0.447 -3.472 0.0002 0.0005 0.0002 0.0000
N7 1.170 -2.249 -1.844 1.170 -2.249 -1.844 0.0004 -0.0006 0.0003 0.0000
C8 -0.080 -4.146 -0.707 -0.080 -4.146 -0.707 -0.0005 0.0007 -0.0004 0.0000
O9 -2.311 -4.634 -1.018 -2.311 -4.634 -1.018 0.0004 -0.0001 0.0001 0.0000
C10 1.436 -5.786 1.082 1.436 -5.786 1.082 0.0005 -0.0003 -0.0001 0.0000
O11 4.024 -4.971 1.136 4.024 -4.971 1.136 -0.0003 0.0001 -0.0002 0.0000
C12 5.514 -6.230 2.750 5.514 -6.230 2.750 -0.0001 -0.0005 0.0000 0.0000
F13 4.749 -6.002 5.144 4.749 -6.002 5.144 -0.0001 0.0001 0.0002 0.0000
F14 5.601 -8.703 2.248 5.601 -8.703 2.248 0.0000 0.0001 -0.0001 0.0000
F15 7.821 -5.304 2.565 7.821 -5.304 2.565 0.0002 0.0002 0.0001 0.0000
C16 -3.273 1.649 -0.585 -3.273 1.649 -0.585 0.0019 0.0013 -0.0011 0.0000
C17 -4.147 3.711 0.773 -4.147 3.711 0.773 0.1035 0.0109 -0.0693 0.0000
H18 -3.149 9.759 1.491 -3.149 9.759 1.491 0.0002 0.0002 -0.0003 0.0000
H19 -5.539 8.028 2.558 -5.539 8.028 2.558 0.0001 0.0003 0.0001 0.0000
H20 0.328 7.977 -0.872 0.328 7.977 -0.872 0.0004 0.0004 -0.0001 0.0000
H21 1.863 4.314 -3.285 1.863 4.314 -3.285 0.0004 0.0000 -0.0003 0.0000
H22 -1.683 -1.465 -4.347 -1.683 -1.465 -4.347 -0.0002 -0.0002 -0.0002 0.0000
H23 1.185 0.132 -4.947 1.185 0.132 -4.947 0.0001 0.0000 0.0000 0.0000
H24 2.962 -1.917 -1.309 2.962 -1.917 -1.309 -0.0002 0.0000 0.0000 0.0000
H25 1.318 -7.734 0.435 1.318 -7.734 0.435 0.0000 0.0002 0.0001 0.0000
H26 0.606 -5.627 2.957 0.606 -5.627 2.957 -0.0002 -0.0001 0.0001 0.0000
H27 -4.284 -0.127 -0.507 -4.284 -0.127 -0.507 -0.0001 -0.0002 0.0002 0.0000
H28 -5.636 3.561 1.773 -5.839 3.541 1.909 -0.1069 -0.0110 0.0718 0.0158

Sum of the work: 0.0158 hartree. Energy above the relaxed shape: 0.0140 hartree

CC(C)(C)/C=C/c1cccc([N+](=O)[O-])c1

atom x y z x0 y0 z0 Fx Fy Fz work
C1 3.860 -4.722 -0.438 3.860 -4.722 -0.438 0.0001 0.0000 0.0003 0.0000
C2 4.286 -1.877 -0.303 4.286 -1.877 -0.303 0.0008 0.0003 -0.0006 0.0000
C3 5.856 -1.250 2.048 5.856 -1.250 2.048 -0.0001 -0.0001 -0.0006 0.0000
C4 5.729 -1.007 -2.659 5.729 -1.007 -2.659 0.0002 0.0002 0.0008 0.0000
C5 1.854 -0.411 -0.158 1.854 -0.411 -0.158 0.0005 -0.0038 -0.0004 0.0000
C6 -0.484 -1.367 -0.131 -0.484 -1.367 -0.131 -0.0082 0.0291 0.0055 0.0000
C7 -2.831 0.315 0.070 -2.829 0.110 0.016 0.0021 -0.1640 -0.0421 0.0179
C8 -5.131 -1.067 -0.532 -5.131 -1.067 -0.532 0.0046 0.0341 0.0088 0.0000
C9 -7.402 0.253 -0.450 -7.402 0.253 -0.450 0.0045 -0.0149 -0.0033 0.0000
C10 -7.437 2.792 0.200 -7.437 2.792 0.200 0.0084 0.0112 0.0039 0.0000
C11 -5.143 3.934 0.761 -5.143 3.934 0.761 -0.0182 0.0073 0.0000 0.0000
N12 -5.138 6.618 1.485 -5.138 6.618 1.485 -0.0016 -0.0012 -0.0008 0.0000
O13 -7.171 7.709 1.556 -7.171 7.709 1.556 -0.0003 0.0006 0.0002 0.0000
O14 -3.103 7.596 1.968 -3.103 7.596 1.968 0.0010 0.0001 0.0002 0.0000
C15 -2.862 2.664 0.692 -2.862 2.664 0.692 0.0068 0.0936 0.0260 0.0000
H16 5.675 -5.691 -0.542 5.675 -5.691 -0.542 -0.0001 0.0000 -0.0001 0.0000
H17 2.768 -5.239 -2.107 2.768 -5.239 -2.107 0.0000 -0.0001 -0.0003 0.0000
H18 2.868 -5.413 1.231 2.868 -5.413 1.231 0.0000 0.0001 0.0000 0.0000
H19 6.198 0.777 2.182 6.198 0.777 2.182 0.0000 0.0003 0.0001 0.0000
H20 7.683 -2.202 1.962 7.683 -2.202 1.962 0.0000 0.0000 0.0000 0.0000
H21 4.886 -1.855 3.760 4.886 -1.855 3.760 -0.0001 -0.0001 0.0003 0.0000
H22 7.554 -1.959 -2.768 7.554 -1.959 -2.768 0.0002 0.0000 -0.0001 0.0000
H23 6.069 1.025 -2.603 6.069 1.025 -2.603 0.0000 -0.0003 0.0000 0.0000
H24 4.667 -1.435 -4.369 4.667 -1.435 -4.369 -0.0002 -0.0001 -0.0004 0.0000
H25 2.103 1.626 -0.078 2.103 1.626 -0.078 -0.0002 0.0005 0.0004 0.0000
H26 -0.745 -3.393 -0.261 -0.745 -3.393 -0.261 -0.0050 0.0023 0.0005 0.0000
H27 -5.132 -3.048 -1.041 -5.132 -3.048 -1.041 0.0051 0.0022 0.0011 0.0000
H28 -9.151 -0.703 -0.891 -9.151 -0.703 -0.891 -0.0007 0.0003 0.0000 0.0000
H29 -9.160 3.873 0.290 -9.160 3.873 0.290 0.0001 0.0002 0.0000 0.0000
H30 -1.160 3.667 1.187 -1.160 3.667 1.187 0.0003 0.0023 0.0004 0.0000

Sum of the work: 0.0179 hartree. Energy above the relaxed shape: 0.0168 hartree

C#C[C@@H](C=C)S/C=C/c1ccccc1

atom x y z x0 y0 z0 Fx Fy Fz work
C1 0.515 3.341 -6.201 0.340 3.432 -6.183 -0.0975 -0.0764 0.0183 0.0052
C2 -1.402 1.796 -5.849 -1.398 1.988 -5.893 0.1656 0.1396 -0.0413 0.0146
C3 -3.397 0.186 -5.531 -3.471 0.229 -5.467 -0.0606 -0.0402 0.0058 0.0016
C4 -2.884 -2.576 -6.003 -2.782 -2.500 -5.827 0.1238 0.0422 0.0114 0.0089
C5 -0.384 -3.346 -6.290 -0.450 -3.358 -6.224 -0.0300 0.0133 0.0028 0.0010
S6 -4.716 0.941 -2.299 -4.870 0.702 -2.321 -0.0107 -0.0085 -0.0202 0.0021
C7 -2.199 0.068 -0.459 -2.253 0.029 -0.431 -0.0145 0.0268 0.0025 -0.0001
C8 -1.730 1.390 1.674 -1.786 1.320 1.696 -0.0885 0.0162 -0.0410 0.0015
C9 -0.196 0.565 3.522 0.224 0.750 3.513 0.1012 0.1075 0.1342 0.0306
C10 1.685 -1.199 3.473 1.612 -1.502 3.460 -0.0588 -0.1226 -0.0762 0.0212
C11 3.516 -1.879 5.126 3.539 -1.924 5.185 0.0122 0.0081 0.0251 0.0007
C12 4.015 -0.061 6.992 4.107 -0.118 7.016 0.0868 -0.1054 0.0092 0.0071
C13 2.858 2.043 7.095 2.724 2.110 7.107 -0.1343 0.1794 0.0296 0.0152
C14 0.473 2.693 5.573 0.799 2.535 5.373 0.1280 -0.2900 0.0002 0.0438
H15 2.051 4.735 -6.470 1.853 4.720 -6.448 -0.0213 -0.0202 0.0046 0.0023
H16 -4.992 0.450 -6.838 -5.038 0.707 -6.720 0.0010 0.0182 0.0058 0.0027
H17 -4.367 -3.685 -5.638 -4.360 -3.795 -5.678 -0.0526 -0.0491 0.0046 0.0024
H18 1.238 -1.851 -6.335 1.137 -2.079 -6.367 -0.0339 -0.0354 -0.0013 0.0058
H19 -0.077 -5.411 -6.461 -0.099 -5.358 -6.433 0.0066 0.0186 -0.0006 0.0004
H20 -1.221 -1.554 -1.053 -1.101 -1.556 -1.025 0.0159 -0.0177 -0.0039 0.0009
H21 -3.106 2.964 2.249 -2.957 2.946 2.129 0.0245 -0.0203 -0.0163 0.0030
H22 0.905 -2.881 1.986 1.168 -2.942 2.081 0.0354 0.0392 0.0340 0.0051
H23 4.565 -3.680 5.283 4.591 -3.674 5.120 -0.0117 0.0137 -0.0151 0.0011
H24 5.635 -0.496 8.247 5.601 -0.459 8.366 -0.0142 0.0067 -0.0041 0.0001
H25 3.141 3.638 8.737 3.139 3.517 8.530 0.0044 -0.0444 -0.0438 0.0072
H26 -0.078 4.270 5.259 -0.272 4.277 5.443 -0.0767 0.2005 -0.0241 0.0059

Sum of the work: 0.1903 hartree. Energy above the relaxed shape: 0.2066 hartree

N#Cc1ccc(/C=C/[N+](=O)[O-])cc1

atom x y z x0 y0 z0 Fx Fy Fz work
N1 5.605 7.653 2.514 5.605 7.653 2.514 0.0006 0.0010 0.0003 0.0000
C2 4.436 5.896 1.938 4.436 5.896 1.938 -0.0007 -0.0012 -0.0003 0.0000
C3 2.989 3.718 1.227 2.989 3.718 1.227 0.0000 0.0000 -0.0001 0.0000
C4 4.212 1.534 0.406 4.212 1.534 0.406 0.0014 0.0006 0.0002 0.0000
C5 2.794 -0.562 -0.271 2.794 -0.562 -0.271 0.0006 0.0026 0.0009 0.0000
C6 0.157 -0.515 -0.150 0.157 -0.515 -0.150 0.0036 -0.0234 -0.0077 0.0000
C7 -1.140 -2.916 -0.943 -1.227 -2.784 -0.903 -0.0817 0.0978 0.0296 0.0106
C8 -3.733 -2.991 -1.031 -3.733 -2.991 -1.031 0.0408 -0.0164 -0.0040 0.0000
N9 -4.879 -5.366 -1.797 -4.879 -5.366 -1.797 -0.0037 0.0008 0.0003 0.0000
O10 -7.194 -5.393 -1.830 -7.194 -5.393 -1.830 -0.0010 -0.0004 -0.0003 0.0000
O11 -3.520 -7.151 -2.345 -3.520 -7.151 -2.345 -0.0002 -0.0003 -0.0002 0.0000
C12 -1.046 1.691 0.682 -1.046 1.691 0.682 -0.0031 -0.0049 -0.0016 0.0000
C13 0.350 3.790 1.365 0.350 3.790 1.365 0.0008 0.0000 -0.0001 0.0000
H14 6.251 1.490 0.307 6.251 1.490 0.307 -0.0003 0.0001 0.0001 0.0000
H15 3.737 -2.259 -0.905 3.737 -2.259 -0.905 0.0003 0.0001 0.0000 0.0000
H16 -0.130 -4.436 -1.406 -0.130 -4.436 -1.406 0.0392 -0.0584 -0.0178 0.0000
H17 -5.132 -1.574 -0.623 -5.132 -1.574 -0.623 0.0035 0.0019 0.0007 0.0000
H18 -3.082 1.771 0.809 -3.082 1.771 0.809 -0.0003 0.0003 0.0002 0.0000
H19 -0.581 5.488 2.012 -0.581 5.488 2.012 0.0000 -0.0003 -0.0002 0.0000

Sum of the work: 0.0106 hartree. Energy above the relaxed shape: 0.0101 hartree

C/C(=C/C(F)(F)F)CO

atom x y z x0 y0 z0 Fx Fy Fz work
C1 1.728 1.820 -2.824 1.513 1.774 -3.000 -0.1358 0.0316 -0.0108 0.0148
C2 0.517 0.547 -0.725 0.427 0.662 -0.639 -0.0743 0.0449 0.0272 0.0071
C3 1.736 -0.680 0.995 1.860 -0.623 0.994 0.0953 -0.0214 -0.0071 0.0053
C4 0.932 -2.022 3.213 0.872 -1.862 3.329 -0.0236 0.0176 0.0669 0.0060
F5 2.784 -3.323 4.420 2.641 -3.332 4.371 -0.0140 0.0138 -0.0167 0.0013
F6 -1.036 -3.520 2.980 -1.141 -3.351 2.866 -0.0074 -0.0260 -0.0193 -0.0007
F7 -0.059 -0.290 4.972 0.138 -0.212 5.106 0.0228 -0.0060 -0.0060 0.0016
C8 -2.415 1.018 -0.240 -2.385 0.991 -0.319 0.0519 -0.0084 -0.1143 0.0054
O9 -3.613 -0.784 -1.936 -3.718 -0.666 -1.958 -0.0119 0.1565 -0.0536 0.0104
H10 1.495 3.846 -2.887 1.333 3.827 -2.960 -0.0014 0.0071 0.0097 -0.0003
H11 0.613 1.200 -4.435 0.453 1.098 -4.631 0.0001 -0.0002 -0.0102 0.0010
H12 3.424 1.382 -3.163 3.497 1.290 -3.237 0.1363 -0.0364 -0.0187 0.0073
H13 3.841 -0.670 0.685 3.863 -0.877 0.686 -0.0214 -0.0094 0.0094 0.0007
H14 -2.900 3.001 -0.815 -2.912 2.892 -0.903 -0.0007 -0.0236 0.0045 0.0011
H15 -2.842 0.614 1.534 -2.976 0.741 1.635 -0.0213 -0.0111 0.0798 0.0048
H16 -3.611 -2.307 -1.371 -3.463 -2.351 -1.340 0.0054 -0.1289 0.0593 0.0042

Sum of the work: 0.0701 hartree. Energy above the relaxed shape: 0.0678 hartree